Computed vibrations (gas phase, harmonic)

**CC(=O)CSCCF, C5H9FOS**

Harmonic vibrations (cm^-1): 48, 64, 102, 127, 133, 180, 253, 301, 383, 466, 513, 564, 683, 734, 807, 823, 900, 972, 1006, 1036, 1059, 1106, 1155, 1230, 1241, 1270, 1283, 1337, 1395, 1428, 1452, 1462, 1476, 1488, 1512, 1763, 3045, 3054, 3062, 3081, 3111, 3119, 3124, 3164, 3166
Zero-point energy: 85.3 kcal/mol
Entropy at 298.15 K (vibrations below 60 cm^-1 counted as 60): 410.7 J/(mol K)
Rotational constants (GHz): 2.824, 1.038, 0.905

**CC(=O)CSCO, C4H8O2S**

Harmonic vibrations (cm^-1): 68, 129, 137, 150, 186, 256, 380, 417, 521, 572, 614, 687, 747, 814, 883, 940, 1009, 1043, 1092, 1150, 1222, 1239, 1289, 1346, 1399, 1446, 1466, 1477, 1486, 1495, 1747, 3045, 3058, 3078, 3118, 3130, 3145, 3168, 3722
Zero-point energy: 75.6 kcal/mol
Entropy at 298.15 K (vibrations below 60 cm^-1 counted as 60): 377.1 J/(mol K)
Rotational constants (GHz): 3.126, 1.751, 1.325

**CC(=O)CSCOC(C)=O, C6H10O3S**

Harmonic vibrations (cm^-1): 65, 78, 91, 102, 109, 128, 136, 199, 236, 338, 343, 365, 448, 476, 579, 600, 653, 741, 771, 791, 845, 851, 961, 980, 1009, 1048, 1057, 1072, 1178, 1215, 1267, 1300, 1318, 1364, 1390, 1410, 1420, 1458, 1475, 1481, 1486, 1488, 1783, 1789, 3043, 3047, 3062, 3093, 3104, 3120, 3144, 3163, 3166, 3182
Zero-point energy: 98.7 kcal/mol
Entropy at 298.15 K (vibrations below 60 cm^-1 counted as 60): 451.3 J/(mol K)
Rotational constants (GHz): 1.302, 1.155, 0.759

**CC(=O)CSCP(C)C, C6H13OPS**

Harmonic vibrations (cm^-1): 40, 53, 58, 118, 124, 135, 184, 193, 202, 222, 272, 294, 328, 383, 514, 564, 661, 696, 722, 731, 758, 784, 810, 830, 886, 894, 934, 966, 1005, 1039, 1130, 1166, 1205, 1232, 1281, 1314, 1329, 1395, 1427, 1457, 1468, 1469, 1474, 1476, 1482, 1488, 1761, 3023, 3026, 3036, 3044, 3069, 3104, 3113, 3113, 3118, 3128, 3130, 3140, 3167
Zero-point energy: 113.2 kcal/mol
Entropy at 298.15 K (vibrations below 60 cm^-1 counted as 60): 469.6 J/(mol K)
Rotational constants (GHz): 2.208, 0.625, 0.536

**CC(=O)CSCS, C4H8OS2**

Harmonic vibrations (cm^-1): 53, 89, 126, 144, 166, 239, 326, 340, 389, 516, 568, 665, 730, 741, 775, 811, 892, 979, 1017, 1044, 1151, 1203, 1230, 1248, 1284, 1397, 1437, 1459, 1475, 1487, 1757, 2693, 3044, 3071, 3084, 3117, 3140, 3148, 3166
Zero-point energy: 71.8 kcal/mol
Entropy at 298.15 K (vibrations below 60 cm^-1 counted as 60): 395.2 J/(mol K)
Rotational constants (GHz): 2.736, 1.222, 0.964

**CC(=O)CSCS(C)(=O)=O, C5H10O3S2**

Harmonic vibrations (cm^-1): 87, 91, 97, 122, 138, 161, 200, 221, 246, 288, 322, 355, 370, 450, 453, 518, 582, 679, 746, 761, 795, 814, 843, 875, 982, 986, 987, 1037, 1138, 1170, 1181, 1218, 1242, 1314, 1358, 1364, 1392, 1418, 1425, 1457, 1467, 1474, 1487, 1786, 3045, 3049, 3057, 3059, 3115, 3122, 3136, 3166, 3166, 3175
Zero-point energy: 96.1 kcal/mol
Entropy at 298.15 K (vibrations below 60 cm^-1 counted as 60): 448.3 J/(mol K)
Rotational constants (GHz): 1.467, 0.796, 0.663